Electron affinities of radicals (calculated, isolated molecules, 298.15 K, ±0.4 kcal/mol)

radical              anion                 electron affinity (kcal/mol)
C1CC2[N]CC2O1        C1CC2[N-]CC2O1        20.2
CC([NH])CCCN         CC([NH-])CCCN         22.7
CC(N)CCC[NH]         CC(N)CCC[NH-]         23.5
O=C1[CH]C(C2CC2)CN1  O=C1[CH-]C(C2CC2)CN1  35.8
O=C1NC[C]1C1CCC1     O=C1NC[C-]1C1CCC1     35.8
[CH2]C(=O)NC=NC      [CH2-]C(=O)NC=NC      47.3
O=C1CC(C2CC2)C[N]1   O=C1CC(C2CC2)C[N-]1   60.1
O=C1[N]CC1C1CCC1     O=C1[N-]CC1C1CCC1     64.4
CN=C[N]C(C)=O        CN=C[N-]C(C)=O        70.5